Proton affinities, calculated (gas phase, 298.15 K, ±1.9 kJ/mol):

CC(CN)CCl:

| ion formed | atom | proton affinity (kJ/mol) |
| --- | --- | --- |
| CC(C[NH3+])CCl | N | 926.2 |

CCC1CCN1:

| ion formed | atom | proton affinity (kJ/mol) |
| --- | --- | --- |
| CCC1CC[NH2+]1 | N | 955.8 |

CC(CO)CCC#N:

| ion formed | atom | proton affinity (kJ/mol) |
| --- | --- | --- |
| CC(C[OH2+])CCC#N | O | 826.6 |
| CC(CO)CCC#[NH+] | N | 819.9 |

CSC1=NNCC1:

| ion formed | atom | proton affinity (kJ/mol) |
| --- | --- | --- |
| CSC1=N[NH2+]CC1 | N | 921.5 |
| CSC1=[NH+]NCC1 | N | 918.3 |
| C[SH+]C1=NNCC1 | S | 819.3 |

CSC(N)C(=O)OCS:

| ion formed | atom | proton affinity (kJ/mol) |
| --- | --- | --- |
| CSC([NH3+])C(=O)OCS | N | 902.7 |
| CSC(N)C(=[OH+])OCS | O | 863.0 |
| C[SH+]C(N)C(=O)OCS | S | 849.6 |
| CSC(N)C(=O)OC[SH2+] | S | 778.6 |

COP(=O)(O)OCCl:

| ion formed | atom | proton affinity (kJ/mol) |
| --- | --- | --- |
| COP(O)(=[OH+])OCCl | O | 856.5 |
| C[OH+]P(=O)(O)OCCl | O | 749.6 |
| COP(=O)(O)[OH+]CCl | O | 726.8 |
| COP(=O)([OH2+])OCCl | O | 725.5 |

CCCC(O)CC=O:

| ion formed | atom | proton affinity (kJ/mol) |
| --- | --- | --- |
| CCCC(O)CC=[OH+] | O | 846.8 |
| CCCC([OH2+])CC=O | O | 844.9 |